# Spring of single atoms of K, K24, calculated

Start (Å):
K 3.56 2.66 0.53
K 1.33 4.42 1.23
K -1.52 4.31 2.00
K -3.99 2.42 2.58
K -4.49 -0.37 3.04
K -3.48 -2.95 3.66
K -0.87 -4.50 4.38
K 2.00 -4.13 4.94
K 3.91 -2.05 5.46
K 4.51 0.77 6.15
K 3.23 3.24 6.70
K 0.49 4.49 7.39
K -2.36 3.84 7.87
K -4.29 1.80 8.37
K -4.39 -1.20 9.24
K -2.84 -3.62 9.85
K -0.05 -4.62 10.52
K 2.62 -3.62 11.11
K 4.40 -1.29 11.71
K 4.29 1.57 12.27
K 2.49 3.93 12.88
K -0.42 4.44 13.58
K -2.86 3.50 14.11
K -4.56 0.95 14.76

Relaxed: K24
Energy released: 18.1 eV, ±2%

Relaxed positions (Å):
K 1.63 2.43 7.10
K 3.14 4.51 3.52
K -1.15 2.87 3.80
K -4.36 5.78 5.54
K -5.22 1.50 4.55
K -3.94 -2.87 4.01
K -0.26 -4.88 6.03
K 3.44 -5.64 8.99
K 2.55 -1.69 7.42
K 5.73 1.28 5.78
K 4.84 5.50 7.56
K 0.21 6.58 6.40
K -2.39 3.51 8.71
K -6.68 2.91 8.51
K -7.05 -1.43 7.23
K -4.19 -4.58 8.32
K -0.47 -3.63 10.50
K 3.62 -2.27 12.05
K 6.68 -2.27 8.70
K 4.82 1.70 10.25
K 1.52 5.12 10.62
K 0.40 0.66 11.06
K -4.21 -0.49 10.69
K -1.92 -0.61 6.99

Heated to 2200 K, 1.5 ps at each temperature: K13, K8, K2 and K


# Stick-man of single atoms of F and Li, Li9F9

Start (Å):
Li 0.93 1.75 0.05
Li -1.00 1.68 -0.01
Li -1.90 0.06 0.04
Li -0.96 -1.70 0.08
Li 1.05 -1.69 -0.07
F -0.03 -3.95 -0.08
F 0.02 -5.97 -0.10
F -0.08 -7.90 0.02
Li -4.59 -2.20 -0.01
Li -2.86 -2.82 0.05
Li 2.74 -3.47 -0.07
Li 4.63 -3.14 0.01
F -3.17 -13.10 0.00
F -2.40 -11.64 0.00
F -1.42 -9.97 -0.09
F 1.46 -10.14 0.01
F 2.30 -11.71 -0.11
F 3.39 -13.18 -0.07

Relaxed: Li9F9
Energy released: 1130 kcal/mol, ±2%


# Table of single atoms of H, O and S, H6S8O7

Start (Å):
S (-2.90, -1.97, -0.07); O (-1.50, -2.01, 0.03); S (1.20, -1.94, -0.06); O (2.53, -1.84, 0.05); H (2.92, -0.81, 0.01); S (2.87, 0.57, 0.04); O (2.88, 1.99, -0.01); H (1.56, 1.83, -0.02); S (0.17, 1.87, -0.07); O (-1.23, 2.00, 0.05); H (-2.63, 2.04, -0.03); S (-2.96, 0.87, -0.03); O (-2.85, -0.60, 0.09); H (-2.81, -1.98, -1.56); S (-2.99, -1.91, -2.91); O (-2.82, 1.86, -1.45); H (-2.94, 1.87, -2.83); S (2.94, -1.94, -1.41); O (2.84, -1.91, -2.94); H (2.77, 1.98, -1.45); S (2.93, 1.90, -2.92)

Relaxed: HS2O2, H2S2O, H2SO, SO2, SO and HS
Energy released: 3291 kJ/mol, ±2%

Relaxed positions (Å):
S (-2.24, -3.61, -0.38); O (-0.88, -3.80, -0.80); S (1.62, -2.27, 0.07); O (2.97, -1.36, 0.33); H (2.71, -0.42, 0.36); S (2.87, 1.81, -0.03); O (1.76, 2.86, 0.56); H (0.92, 2.38, 0.68); S (-1.19, 0.02, 0.82); O (-0.62, 1.38, 0.69); H (-2.44, 2.91, -0.35); S (-2.81, 2.88, -1.64); O (-2.48, -2.68, 0.69); H (-1.64, -1.17, -2.81); S (-2.91, -1.60, -2.82); O (-2.17, 1.39, -2.02); H (-1.24, 1.53, -2.25); S (1.35, -2.02, -1.96); O (0.47, -0.83, -2.21); H (3.37, 2.75, -2.38); S (2.57, 1.73, -2.04)